Computed conformers (gas phase, atoms numbered as in the SMILES, hydrogens last, ±0.4 kJ/mol):

OC/C=C/C=C/c1ccc(F)cc1:

conformer: shape | ΔE (kJ/mol)
1: H14-O1-C2-C3 55°; O1-C2-C3-C4 -121°; C3-C4-C5-C6 180°; C5-C6-C7-C8 3° | 0.00
2: H14-O1-C2-C3 179°; O1-C2-C3-C4 0°; C3-C4-C5-C6 -180°; C5-C6-C7-C8 -175° | 3.49
3: H14-O1-C2-C3 170°; O1-C2-C3-C4 124°; C3-C4-C5-C6 -179°; C5-C6-C7-C8 -176° | 5.07
4: H14-O1-C2-C3 -62°; O1-C2-C3-C4 -115°; C3-C4-C5-C6 180°; C5-C6-C7-C8 -6° | 6.14
5: H14-O1-C2-C3 -55°; O1-C2-C3-C4 122°; C3-C4-C5-C6 -30°; C5-C6-C7-C8 169° | 12.83

OC/C=C\C=C/c1ccc(F)cc1:

1: H14-O1-C2-C3 55°; O1-C2-C3-C4 -124°; C3-C4-C5-C6 -170°; C5-C6-C7-C8 -144° | 0.00
2: H14-O1-C2-C3 -178°; O1-C2-C3-C4 -149°; C3-C4-C5-C6 173°; C5-C6-C7-C8 -40° | 4.95
3: H14-O1-C2-C3 -64°; O1-C2-C3-C4 118°; C3-C4-C5-C6 -56°; C5-C6-C7-C8 138° | 5.15

OC/C=C\C=C\c1ccc(F)cc1:

1: H14-O1-C2-C3 54°; O1-C2-C3-C4 -119°; C3-C4-C5-C6 180°; C5-C6-C7-C8 -2° | 0.00
2: H14-O1-C2-C3 46°; O1-C2-C3-C4 58°; C3-C4-C5-C6 178°; C5-C6-C7-C8 171° | 2.49
3: H14-O1-C2-C3 -173°; O1-C2-C3-C4 -138°; C3-C4-C5-C6 -177°; C5-C6-C7-C8 -174° | 4.62
4: H14-O1-C2-C3 49°; O1-C2-C3-C4 95°; C3-C4-C5-C6 178°; C5-C6-C7-C8 175° | 4.89
5: H14-O1-C2-C3 61°; O1-C2-C3-C4 -139°; C3-C4-C5-C6 -37°; C5-C6-C7-C8 -14° | 11.02

OC/C=C/C=C/c1cccs1:

1: H12-O1-C2-C3 55°; O1-C2-C3-C4 -121°; C3-C4-C5-C6 180°; C5-C6-C7-C8 180° | 0.00
2: H12-O1-C2-C3 -179°; O1-C2-C3-C4 0°; C3-C4-C5-C6 -180°; C5-C6-C7-C8 -180° | 3.54
3: H12-O1-C2-C3 55°; O1-C2-C3-C4 -120°; C3-C4-C5-C6 -180°; C5-C6-C7-C8 -1° | 4.51
4: H12-O1-C2-C3 -61°; O1-C2-C3-C4 -112°; C3-C4-C5-C6 -179°; C5-C6-C7-C8 -179° | 6.05
5: H12-O1-C2-C3 62°; O1-C2-C3-C4 8°; C3-C4-C5-C6 -179°; C5-C6-C7-C8 0° | 6.66

OC/C=C/C=C\c1cccs1:

1: H12-O1-C2-C3 56°; O1-C2-C3-C4 -120°; C3-C4-C5-C6 174°; C5-C6-C7-C8 -34° | 0.00
2: H12-O1-C2-C3 -64°; O1-C2-C3-C4 -4°; C3-C4-C5-C6 174°; C5-C6-C7-C8 -33° | 0.85
3: H12-O1-C2-C3 -168°; O1-C2-C3-C4 -126°; C3-C4-C5-C6 -174°; C5-C6-C7-C8 35° | 4.83
4: H12-O1-C2-C3 -55°; O1-C2-C3-C4 123°; C3-C4-C5-C6 -43°; C5-C6-C7-C8 -30° | 19.14
5: H12-O1-C2-C3 51°; O1-C2-C3-C4 -121°; C3-C4-C5-C6 -50°; C5-C6-C7-C8 -39° | 20.26

OC/C=C\C=C\c1cccs1:

1: H12-O1-C2-C3 56°; O1-C2-C3-C4 -119°; C3-C4-C5-C6 -180°; C5-C6-C7-C8 -180° | 0.00
2: H12-O1-C2-C3 -173°; O1-C2-C3-C4 -135°; C3-C4-C5-C6 180°; C5-C6-C7-C8 177° | 4.66
3: H12-O1-C2-C3 55°; O1-C2-C3-C4 -119°; C3-C4-C5-C6 180°; C5-C6-C7-C8 -1° | 4.81
4: H12-O1-C2-C3 -46°; O1-C2-C3-C4 -57°; C3-C4-C5-C6 -179°; C5-C6-C7-C8 1° | 7.71
5: H12-O1-C2-C3 180°; O1-C2-C3-C4 -1°; C3-C4-C5-C6 -179°; C5-C6-C7-C8 -180° | 7.94